# Electron affinities of radicals (computed, isolated molecules, 298.15 K, ±2 kJ/mol)

radical: anion, electron affinity (kJ/mol)
CC(C)COC(=O)[CH]N: CC(C)COC(=O)[CH-]N, 101
CC(C)COC(=O)C[NH]: CC(C)COC(=O)C[NH-], 109
CC(C)[CH]C(=O)OCN: CC(C)[CH-]C(=O)OCN, 160
CC(C)COC(=O)[CH]S: CC(C)COC(=O)[CH-]S, 162
CC(C)[CH]C(=O)OCS: CC(C)[CH-]C(=O)OCS, 188
CC(C)CC(=O)OC[S]: CC(C)CC(=O)OC[S-], 233
CC(C)COC(=O)C[S]: CC(C)COC(=O)C[S-], 238